# Calculated isomers (gas phase, 298.15 K, ±1 kJ/mol)

## C6H10N2O

{"isomer": "N#CCC[C@@H](N)[C@@H]1CO1", "relative_enthalpy_kj_per_mol": 3.8}
{"isomer": "N#CCC[C@@H](N)[C@H]1CO1", "relative_enthalpy_kj_per_mol": 0.0}

## C14H26ClN3Si

{"isomer": "CC(C)(C)[C@@H](C[N@@]1[C@@H](Cl)[C@@H]1[Si](C)(C)C)n1cccn1", "relative_enthalpy_kj_per_mol": 7.6}
{"isomer": "CC(C)(C)[C@@H](C[N@]1[C@@H](Cl)[C@@H]1[Si](C)(C)C)n1cccn1", "relative_enthalpy_kj_per_mol": 5.2}
{"isomer": "CC(C)(C)[C@@H](C[N@@]1[C@H](Cl)[C@@H]1[Si](C)(C)C)n1cccn1", "relative_enthalpy_kj_per_mol": 1.4}
{"isomer": "CC(C)(C)[C@@H](C[N@@]1[C@H]([Si](C)(C)C)[C@@H]1Cl)n1cccn1", "relative_enthalpy_kj_per_mol": 0.0}